Conformers (calculated, isolated molecules, atoms numbered as in the SMILES, hydrogens last, ±0.004 eV):

**CC(=O)C[C@@H]1C[C@H]1c1ccc(C(F)(F)F)cc1**

conformer: shape | ΔE (eV)
1: C1-C2-C4-C5 -179°; C2-C4-C5-C6 155°; C6-C7-C8-C9 127°; C10-C11-C12-F13 -28° | 0.000
2: C1-C2-C4-C5 177°; C2-C4-C5-C6 -89°; C6-C7-C8-C9 34°; C10-C11-C12-F13 -31° | 0.016
3: C1-C2-C4-C5 68°; C2-C4-C5-C6 139°; C6-C7-C8-C9 -152°; C10-C11-C12-F13 86° | 0.023
4: C1-C2-C4-C5 -57°; C2-C4-C5-C6 158°; C6-C7-C8-C9 -148°; C10-C11-C12-F13 85° | 0.024
5: C1-C2-C4-C5 64°; C2-C4-C5-C6 -89°; C6-C7-C8-C9 33°; C10-C11-C12-F13 -157° | 0.047

**CN(C)[C@@](N)(O)CC(F)F**

1: C1-N2-C4-N5 56°; N2-C4-N5-H17 57°; N2-C4-O6-H19 -51°; N2-C4-C7-C8 -166°; C4-C7-C8-F9 178° | 0.000
2: C1-N2-C4-N5 -179°; N2-C4-N5-H17 -172°; N2-C4-O6-H19 -81°; N2-C4-C7-C8 50°; C4-C7-C8-F9 67° | 0.016
3: C1-N2-C4-N5 -52°; N2-C4-N5-H17 74°; N2-C4-O6-H19 37°; N2-C4-C7-C8 -162°; C4-C7-C8-F9 -71° | 0.034
4: C1-N2-C4-N5 43°; N2-C4-N5-H17 50°; N2-C4-O6-H19 -42°; N2-C4-C7-C8 65°; C4-C7-C8-F9 158° | 0.087
5: C1-N2-C4-N5 -179°; N2-C4-N5-H17 -167°; N2-C4-O6-H19 -80°; N2-C4-C7-C8 55°; C4-C7-C8-F9 -92° | 0.111

**C=Cn1c(NC(=O)[C@@]2(C=O)CCNCS2)cc(OC(F)(F)F)c1Br**

1: C1-C2-N3-C4 41°; N3-C4-N5-C6 -180°; C4-N5-C6-O7 2°; N5-C6-C8-C9 150°; C6-C8-C9-O10 135°; C6 on C8 equatorial; C9 on C8 axial | 0.000
2: C1-C2-N3-C4 45°; N3-C4-N5-C6 69°; C4-N5-C6-O7 3°; N5-C6-C8-C9 155°; C6-C8-C9-O10 134°; C6 on C8 equatorial; C9 on C8 axial | 0.006
3: C1-C2-N3-C4 -133°; N3-C4-N5-C6 -70°; C4-N5-C6-O7 5°; N5-C6-C8-C9 153°; C6-C8-C9-O10 134°; C6 on C8 equatorial; C9 on C8 axial | 0.017
4: C1-C2-N3-C4 -40°; N3-C4-N5-C6 178°; C4-N5-C6-O7 -3°; N5-C6-C8-C9 153°; C6-C8-C9-O10 140°; hydrogen bond N13-H···O10 2.18 Å | 0.141
5: C1-C2-N3-C4 -135°; N3-C4-N5-C6 -174°; C4-N5-C6-O7 1°; N5-C6-C8-C9 153°; C6-C8-C9-O10 134°; C6 on C8 equatorial; C9 on C8 axial | 0.165

**O=C(Br)CC1CCC1**

1: O1-C2-C4-C5 -3°; C2-C4-C5-C6 -69° | 0.000
2: O1-C2-C4-C5 2°; C2-C4-C5-C6 172° | 0.031
3: O1-C2-C4-C5 103°; C2-C4-C5-C6 -167° | 0.040
4: O1-C2-C4-C5 0°; C2-C4-C5-C6 55° | 0.049
5: O1-C2-C4-C5 78°; C2-C4-C5-C6 -59° | 0.069